Geometry of N#CCC(=O)c1cccc(Cc2ccccc2)c1, C16H13NO, computed (gas phase, Å, at the energy minimum)

Rotational constants (GHz): 0.584, 0.330, 0.247

31
C16H13NO
H -0.31 0.49 -0.00
C 1.98 -0.44 0.27
H 1.63 -2.51 0.65
C -3.03 -1.54 0.18
H -0.55 -3.58 1.24
C 2.15 0.80 0.90
H 2.89 2.80 0.75
C 2.46 -0.60 -1.03
C -2.17 2.12 -0.73
C -1.62 2.62 0.53
C 3.09 0.45 -1.69
H 3.74 2.50 -1.56
C 3.25 1.68 -1.05
N -1.18 3.00 1.53
H -4.10 -1.51 -0.01
C -2.40 -2.68 0.64
H 1.36 -1.47 2.03
C -2.97 0.82 -0.56
H 2.33 -1.55 -1.53
O -4.14 0.82 -0.87
C -1.03 -2.68 0.88
H -2.98 -3.58 0.82
C 2.77 1.85 0.25
H -2.84 2.86 -1.15
H 3.46 0.31 -2.69
H -1.34 1.96 -1.43
C -0.26 -1.54 0.65
C 1.22 -1.55 0.95
C -0.90 -0.40 0.18
H 1.77 0.94 1.91
C -2.28 -0.39 -0.06